Calculated bond strengths of CC(=O)NCC=CCN[N+](=O)[O-] (gas phase, 298.15 K, ±0.5 kcal/mol)

bond: radicals formed | bond dissociation enthalpy (kcal/mol)
C-C: methyl radical, [CH3] + O=[C]NCC=CCN[N+](=O)[O-] | 90.7
C-N: acetyl radical, C[C]=O + [NH]CC=CCN[N+](=O)[O-] | 100.9
C-N: CC([NH])=O + [CH2]C=CCN[N+](=O)[O-] | 84.4
C-C: [CH2]NC(C)=O + [CH]=CCN[N+](=O)[O-] | 98.2
C-C: [CH]=CCNC(C)=O + [CH2]N[N+](=O)[O-] | 98.8
C-N: [CH2]C=CCNC(C)=O + [NH][N+](=O)[O-] | 80.0
C-H: [CH2]C(=O)NCC=CCN[N+](=O)[O-] + hydrogen atom, [H] | 99.7
N-H: CC(=O)[N]CC=CCN[N+](=O)[O-] + hydrogen atom, [H] | 109.6
C-H: CC(=O)N[CH]C=CCN[N+](=O)[O-] + hydrogen atom, [H] | 84.1
C-H: CC(=O)NC[C]=CCN[N+](=O)[O-] + hydrogen atom, [H] | 108.4
C-H: CC(=O)NCC=[C]CN[N+](=O)[O-] + hydrogen atom, [H] | 109.2
C-H: CC(=O)NCC=C[CH]N[N+](=O)[O-] + hydrogen atom, [H] | 85.8
N-H: CC(=O)NCC=CC[N][N+](=O)[O-] + hydrogen atom, [H] | 104.0
N-N: CC(=O)NCC=CC[NH] + O=[N+][O-] | 54.7